Reaction enthalpies from bond strengths, calculated (gas phase, 298.15 K, bond dissociation enthalpies in kJ/mol, from a machine-learned potential, ±1.9 kJ/mol):

CSN1CCC(Br)C1 + [H][H] → Br + CSN1CCCC1; broken Br-C in CSN1CCC(Br)C1 290, H-H in [H][H] 435; formed Br-H in Br 365, C-H in CSN1CCCC1 404; ΔH 725 - 769 = -44 kJ/mol